Reaction thermochemistry, calculated (gas phase, 298.15 K, ±3 kJ/mol):

| reaction | type | reaction enthalpy (kJ/mol) | ΔG (kJ/mol) | log10 K |
| --- | --- | --- | --- | --- |
| NCCOC(=O)C1CC1C(=O)Nc1cnc2ccccc2n1 + O[N+](=O)[O-] = NCCOC(=O)C1CC1C(=O)Nc1cnc2c([N+](=O)[O-])cccc2n1 + O | nitration of the aromatic ring with nitric acid | -91 | -86 | 15.0 |
| NCCOC(=O)C1CC1C(=O)Nc1cnc2ccccc2n1 + C = CCOC(=O)C1CC1C(=O)Nc1cnc2ccccc2n1 + CN | exchange of groups with methane | 25 | 17 | -2.9 |
| NCCOC(=O)C1CC1C(=O)Nc1cnc2ccccc2n1 + ClCl = NCCOC(=O)C1CC1C(=O)Nc1cnc2cc(Cl)ccc2n1 + Cl | chlorination of the aromatic ring | -114 | -112 | 19.6 |
| NCCOC(=O)C1CC1C(=O)Nc1cnc2ccccc2n1 + O = NCCOC(=O)C1CC1C(=O)O + Nc1cnc2ccccc2n1 | hydrolysis of the C(=O)-N bond | 8 | -1 | 0.3 |
| NCCOc1cnnnc1 + C = CCOc1cnnnc1 + CN | exchange of groups with methane | 20 | 11 | -1.9 |
| NCCOc1cnnnc1 + C = CCN + COc1cnnnc1 | exchange of groups with methane | 27 | 18 | -3.2 |
| NCCOc1cnnnc1 + ClCl = NC(Cl)COc1cnnnc1 + Cl | chlorination of a saturated carbon | -136 | -133 | 23.3 |
| NCCOc1cnnnc1 + O[N+](=O)[O-] = NCCOc1cnnnc1[N+](=O)[O-] + O | nitration of the aromatic ring with nitric acid | -87 | -82 | 14.4 |
| NCCS(=O)(=O)c1cc(Br)c[nH]1 + O[N+](=O)[O-] = NCCS(=O)(=O)c1[nH]cc(Br)c1[N+](=O)[O-] + O | nitration of the aromatic ring with nitric acid | -92 | -87 | 15.2 |
| NCCS(=O)(=O)c1cc(Br)c[nH]1 + C = CCN + CS(=O)(=O)c1cc(Br)c[nH]1 | exchange of groups with methane | 21 | 6 | -1.1 |
| NCCS(=O)(=O)c1cc(Br)c[nH]1 + ClCl = NCCS(=O)(=O)c1cc(Br)c(Cl)[nH]1 + Cl | chlorination of the aromatic ring | -104 | -104 | 18.3 |
| NCCS(=O)(=O)c1cc(Br)c[nH]1 + O[N+](=O)[O-] = NCCS(=O)(=O)c1cc(Br)c([N+](=O)[O-])[nH]1 + O | nitration of the aromatic ring with nitric acid | -110 | -105 | 18.4 |